Calculated electron affinities of radicals (isolated molecules, 298.15 K, ±2 kJ/mol)

radical,anion,electron affinity (kJ/mol)
[CH2]C(=O)c1ccc(B(O)O)[nH]1,[CH2-]C(=O)c1ccc(B(O)O)[nH]1,214.3
CC(=O)c1ccc(B([O])O)[nH]1,CC(=O)c1ccc(B([O-])O)[nH]1,353.8
CC(=O)C1=CC=C(B(O)O)[N]1,CC(=O)c1ccc(B(O)O)[n-]1,309.2
[CH2]C(=O)c1ccc(C(C)=O)[nH]1,[CH2-]C(=O)c1ccc(C(C)=O)[nH]1,231.3
CC(=O)C1=CC=C(C(C)=O)[N]1,CC(=O)c1ccc(C(C)=O)[n-]1,326.2
[CH2]C(=O)c1ccc(C(C)C)[nH]1,[CH2-]C(=O)c1ccc(C(C)C)[nH]1,192.6
CC(=O)C1=CC=C(C(C)C)[N]1,CC(=O)c1ccc(C(C)C)[n-]1,263.7